Calculated bonds broken and formed (gas phase, 298.15 K, bond dissociation enthalpies in kJ/mol, ±2 kJ/mol):

CSCC(=O)OCC(F)(F)F + ClCl (chlorine) → O=C(CSCCl)OCC(F)(F)F + Cl (hydrogen chloride): ΔH -113.8 kJ/mol
  broken: C-H in CSCC(=O)OCC(F)(F)F 396.9, Cl-Cl in ClCl (chlorine) 242.0
  formed: C-Cl in O=C(CSCCl)OCC(F)(F)F 321.6, H-Cl in Cl (hydrogen chloride) 431.1